Computed isomers (gas phase, 298.15 K):

C9H5BrN2O2 (±3 kJ/mol):

| isomer | relative enthalpy (kJ/mol) |
| --- | --- |
| O=[N+]([O-])c1ccc2ccc(Br)nc2c1 | 0 |
| O=[N+]([O-])c1ccc2ccc(Br)cc2n1 | 10 |
| O=[N+]([O-])c1cc2ccc(Br)cc2cn1 | 15 |

C11H16N4O2S2 (±3 kJ/mol):

| isomer | relative enthalpy (kJ/mol) |
| --- | --- |
| CC[C@@H](C)O[C@H](c1nnsn1)[C@@H](C)c1cc(O)sn1 | 0 |
| CN[C@@H]([C@H]1Cc2[nH]ncc2S[C@H](C#N)C1)S(C)(=O)=O | 2 |

C14H20N2O4S (±1.3 kJ/mol):

| isomer | relative enthalpy (kJ/mol) |
| --- | --- |
| O=S(=O)(N[C@@H]1CC[C@@H]2OCOCC[C@H]2N1)c1ccccc1 | 0 |
| O=S(=O)(N[C@@H]1CC[C@H]2OCOCC[C@@H]2N1)c1ccccc1 | 1 |
| O=S(=O)(N[C@@H]1CC[C@@H]2OCOCC[C@@H]2N1)c1ccccc1 | 7 |
| O=S(=O)(N[C@@H]1CC[C@H]2OCOCC[C@H]2N1)c1ccccc1 | 29 |